Deprotonation enthalpies, computed (gas phase, 298.15 K, ±0.02 eV)

**C=CCC=CCOO**

ion formed: atom | deprotonation enthalpy (eV)
C=CCC=CCO[O-]: O | 15.914

**CC(=O)CC=CCOO**

CC(=O)[CH-]C=CCOO: C | 14.953
[CH2-]C(=O)CC=CCOO: C | 15.222
CC(=O)CC=CCO[O-]: O | 15.730

**CC(C)(C)C=CCOO**

CC(C)(C)C=CCO[O-]: O | 15.988